Conformers, computed (gas phase, atoms numbered as in the SMILES, hydrogens last, ±0.004 eV)

Cc1cccc2ccc(C(N)=O)cc12:

| conformer | shape | relative energy (eV) |
| --- | --- | --- |
| 1 | C8-C9-C10-N11 -159°; C9-C10-N11-H23 172° | 0.000 |
| 2 | C8-C9-C10-N11 -18°; C9-C10-N11-H23 -171° | 0.000 |

N#Cc1ccc2cccc(-c3ccccc3)c2c1:

| conformer | shape | relative energy (eV) |
| --- | --- | --- |
| 1 | C9-C10-C11-C12 -57° | 0.000 |
| 2 | C9-C10-C11-C12 -91° | 0.026 |

N#Cc1ccc2cccc(C(N)=O)c2c1:

| conformer | shape | relative energy (eV) |
| --- | --- | --- |
| 1 | C9-C10-C11-N12 40°; C10-C11-N12-H21 20° | 0.000 |
| 2 | C9-C10-C11-N12 136°; C10-C11-N12-H21 -170° | 0.048 |

N#Cc1ccc2cccc(CN)c2c1:

| conformer | shape | relative energy (eV) |
| --- | --- | --- |
| 1 | C9-C10-C11-N12 115°; C10-C11-N12-H22 -60° | 0.000 |
| 2 | C9-C10-C11-N12 6°; C10-C11-N12-H22 73° | 0.024 |
| 3 | C9-C10-C11-N12 0°; C10-C11-N12-H22 -59° | 0.036 |